Computed dissociation curves (isolated molecules, molecules kept rigid in the shapes that they have in contact, zero with the same shapes far apart, from a machine-learned potential, ±0.1 kcal/mol)

ammonia, N and trimethylamine, CN(C)C, H···N:

distance (Å),energy (kcal/mol)
1.81,-1.5
2.01,-3.8
2.21,-4.4
2.41,-4.1
2.61,-3.5
2.91,-2.6
3.21,-1.9
3.71,-1.1
4.21,-0.7
5.21,-0.3
6.21,-0.1
8.21,0.0

CO[SiH2][C@@H]1CO1 and acetonitrile, CC#N, O···C:

distance (Å),energy (kcal/mol)
2.73,-2.9
2.93,-4.6
3.13,-5.0
3.33,-4.8
3.53,-4.3
3.83,-3.4
4.13,-2.7
4.63,-1.8
5.13,-1.2
6.13,-0.6
7.13,-0.3
9.13,-0.1

methyl formate, COC=O and urea, NC(N)=O, O···H:

distance (Å),energy (kcal/mol)
1.57,-2.8
1.77,-7.6
1.97,-8.7
2.17,-8.1
2.37,-7.0
2.67,-5.3
2.97,-3.9
3.47,-2.4
3.97,-1.5
4.97,-0.7
5.97,-0.3
7.97,-0.1

methylammonium, C[NH3+] and pyridine, c1ccncc1, H···N:

distance (Å),energy (kcal/mol)
1.16,-16.1
1.36,-29.3
1.56,-32.1
1.76,-30.6
1.96,-27.5
2.26,-22.3
2.56,-17.8
3.06,-12.4
3.56,-9.0
4.56,-5.3
5.56,-3.5
7.56,-1.9

O=CCOC[SiH3] and uracil, O=c1cc[nH]c(=O)[nH]1, O···H:

distance (Å),energy (kcal/mol)
1.48,-4.0
1.68,-9.5
1.88,-10.7
2.08,-10.1
2.28,-8.8
2.58,-6.9
2.88,-5.3
3.38,-3.4
3.88,-2.3
4.88,-1.2
5.88,-0.7
7.88,-0.3

C=C/C=N/Cl and chlorobenzene, Clc1ccccc1, C···Cl:

distance (Å),energy (kcal/mol)
3.20,-2.5
3.40,-4.5
3.60,-5.0
3.80,-4.7
4.00,-4.2
4.30,-3.3
4.60,-2.5
5.10,-1.6
5.60,-1.0
6.60,-0.5
7.60,-0.3
9.60,-0.1